Calculated heats of reaction (gas phase, 298.15 K, ±0.6 kcal/mol)

reaction: type | reaction enthalpy (kcal/mol) | ΔG (kcal/mol)
C=Cc1ccncc1C(C)C + hydrogen ([H][H]) ⇌ CCc1ccncc1C(C)C: hydrogenation of the C=C bond | -29.5 | -20.8
C=Cc1ccncc1C(C)C + bromine (BrBr) ⇌ CC(C)c1cnccc1C(Br)CBr: addition of bromine to the C=C bond | -26.8 | -14.9
C#CCC#CCCl + chlorine (ClCl) ⇌ C#CCC#CC(Cl)Cl + hydrogen chloride (Cl): chlorination of a saturated carbon | -23.8 | -23.2
C#CCC#CCCl + methane (C) ⇌ C#CCC#CC + chloromethane (CCl): exchange of groups with methane | -0.1 | -1.8
CC(=S)C1CCC1 + methane (C) ⇌ methylcyclobutane (CC1CCC1) + CC=S: exchange of groups with methane | 7.3 | 5.2
CC(=S)C1CCC1 + hydrogen ([H][H]) ⇌ CCC(C)C(C)=S: opening of the four-membered ring with hydrogen | -35.8 | -28.4
Sc1ccc(-c2ccc(Cl)cc2)s1 + nitric acid (O[N+](=O)[O-]) ⇌ O=[N+]([O-])c1cc(-c2ccc(S)s2)ccc1Cl + water (O): nitration of the aromatic ring with nitric acid | -22.9 | -21.5
Sc1ccc(-c2ccc(Cl)cc2)s1 + nitric acid (O[N+](=O)[O-]) ⇌ O=[N+]([O-])c1cc(Cl)ccc1-c1ccc(S)s1 + water (O): nitration of the aromatic ring with nitric acid | -23.5 | -22.1